**Enthalpies of homolysis, computed (gas phase, 298.15 K, some bonds left out, ±0.02 eV)**

CN(C)C(=O)CC(=O)O:

bond	radicals formed	enthalpy of homolysis (eV)
C-N	[CH3] + C[N]C(=O)CC(=O)O	3.909
C-N	C[N]C + O=[C]CC(=O)O	4.087
C-C	CN(C)[C]=O + [CH2]C(=O)O	3.556
C-C	[CH2]C(=O)N(C)C + O=[C]O	3.926
C-O	CN(C)C(=O)C[C]=O + [OH]	4.825
C-H	[CH2]N(C)C(=O)CC(=O)O + [H]	4.034
C-H	CN(C)C(=O)[CH]C(=O)O + [H]	4.038
O-H	CN(C)C(=O)CC([O])=O + [H]	4.865

[N-]=[N+]=CC(=O)CF:

bond	radicals formed	enthalpy of homolysis (eV)
C-C	[CH]=[N+]=[N-] + O=[C]CF	3.736
C-C	[N-]=[N+]=C[C]=O + [CH2]F	3.412
C-F	[CH2]C(=O)C=[N+]=[N-] + [F]	4.364
C-H	[N-]=[N+]=[C]C(=O)CF + [H]	4.449
C-H	[N-]=[N+]=CC(=O)[CH]F + [H]	3.913

NS(=O)(=O)c1cnsc1:

bond	radicals formed	enthalpy of homolysis (eV)
N-S	[NH2] + O=[S](=O)c1cnsc1	3.369
C-S	N[S](=O)=O + [c]1cnsc1	3.743
N-H	[NH]S(=O)(=O)c1cnsc1 + [H]	4.612
C-H	NS(=O)(=O)c1[c]nsc1 + [H]	4.872
C-H	NS(=O)(=O)c1[c]snc1 + [H]	5.162

C=COCB(O)O:

bond	radicals formed	enthalpy of homolysis (eV)
C-O	[CH]=C + [O]CB(O)O	4.293
C-O	C=C[O] + [CH2]B(O)O	2.662
C-B	[CH2]OC=C + O[B]O	4.437
B-O	C=COC[B]O + [OH]	6.553
C-H	[CH]=COCB(O)O + [H]	4.968
C-H	C=[C]OCB(O)O + [H]	4.812
C-H	C=CO[CH]B(O)O + [H]	3.921

C=CCC(=NO)S(C)=O:

bond	radicals formed	enthalpy of homolysis (eV)
C-C	[CH]=C + [CH2]C(=NO)S(C)=O	3.768
C-C	[CH2]C=C + CS(=O)[C]=NO	3.573
C-S	C=CC[C]=NO + C[S]=O	2.483
C-S	C=CCC(=NO)[S]=O + [CH3]	2.252
C-H	[CH]=CCC(=NO)S(C)=O + [H]	4.836
C-H	C=[C]CC(=NO)S(C)=O + [H]	4.709
C-H	C=C[CH]C(=NO)S(C)=O + [H]	3.381
O-H	C=CCC(=N[O])S(C)=O + [H]	3.633
C-H	[CH2]S(=O)C(CC=C)=NO + [H]	4.384

CCNC(=O)C(N)F:

bond	radicals formed	enthalpy of homolysis (eV)
C-C	[CH3] + [CH2]NC(=O)C(N)F	3.635
C-N	[CH2]C + [NH]C(=O)C(N)F	4.238
C-N	CC[NH] + NC(F)[C]=O	4.299
C-C	CCN[C]=O + N[CH]F	3.730
C-N	CCNC(=O)[CH]F + [NH2]	3.839
C-F	CCNC(=O)[CH]N + [F]	4.558
C-H	[CH2]CNC(=O)C(N)F + [H]	4.436
C-H	C[CH]NC(=O)C(N)F + [H]	4.024
N-H	CC[N]C(=O)C(N)F + [H]	4.704
C-H	CCNC(=O)[C](N)F + [H]	3.842
N-H	CCNC(=O)C([NH])F + [H]	4.408

C=CCCOCCCl:

bond	radicals formed	enthalpy of homolysis (eV)
C-C	[CH]=C + [CH2]COCCCl	4.384
C-C	[CH2]C=C + [CH2]OCCCl	3.147
C-O	[CH2]CC=C + [O]CCCl	3.742
C-O	C=CCC[O] + [CH2]CCl	3.688
C-C	[CH2]OCCC=C + [CH2]Cl	3.694
C-Cl	[CH2]COCCC=C + [Cl]	3.678
C-H	[CH]=CCCOCCCl + [H]	4.814
C-H	C=[C]CCOCCCl + [H]	4.687
C-H	C=C[CH]COCCCl + [H]	3.744
C-H	C=CC[CH]OCCCl + [H]	4.148
C-H	C=CCCO[CH]CCl + [H]	4.022
C-H	C=CCCOC[CH]Cl + [H]	4.271

CSC(CN)CC(=O)O:

bond	radicals formed	enthalpy of homolysis (eV)
C-S	[CH3] + NCC([S])CC(=O)O	3.190
C-S	C[S] + NC[CH]CC(=O)O	3.085
C-C	CS[CH]CC(=O)O + [CH2]N	3.294
C-N	[CH2]C(CC(=O)O)SC + [NH2]	3.739
C-C	CS[CH]CN + [CH2]C(=O)O	3.425
C-C	[CH2]C(CN)SC + O=[C]O	3.988
C-O	CSC(CN)C[C]=O + [OH]	4.745
C-H	[CH2]SC(CN)CC(=O)O + [H]	4.059
C-H	CS[C](CN)CC(=O)O + [H]	3.862
C-H	CSC([CH]N)CC(=O)O + [H]	3.950
N-H	CSC(C[NH])CC(=O)O + [H]	4.342
C-H	CSC([CH]C(=O)O)CN + [H]	3.996
O-H	CSC(CN)CC([O])=O + [H]	4.754